Geometry, calculated (gas phase, Å, at the energy minimum)

30
C11H16O3
H 0.1365 -3.2520 -2.2057
C 1.6116 1.6555 0.0163
H 2.1540 4.2647 -0.3357
H -1.9429 0.0778 2.8203
C 1.8903 0.3765 0.5008
O 2.6263 2.2687 -0.6498
H -1.5838 1.9308 1.0854
H -2.1503 -3.0175 1.5961
H 0.1445 -1.6533 -2.9663
C -0.3490 0.2121 1.4032
H -2.0271 -2.0711 -1.7898
C -1.4309 -0.5623 2.1024
C -1.1185 -1.8004 -1.2404
C 0.3561 2.2185 0.2295
H -1.1453 -0.7255 -1.0494
H -3.1432 -2.5607 0.1674
O -2.4454 -1.0214 1.2088
H 3.2826 3.8761 -1.6521
H -1.0006 -1.4116 2.6405
H 2.8718 -0.0403 0.3244
C 2.3739 3.5679 -1.1463
H 1.1331 -1.3336 1.5324
H 0.1181 3.2079 -0.1287
H 1.5454 3.5664 -1.8568
C 0.9169 -0.3328 1.1829
C -0.6077 1.4905 0.9252
H 1.0097 -1.9127 -1.4485
C -2.2501 -2.3296 0.7533
O -1.0952 -2.5078 -0.0056
C 0.1192 -2.1808 -2.0136
SMILES: CCOCOCc1ccc(OC)cc1